Conformers of CC(=O)N/C=C/[C@@H](N)C[Si](C)(C)c1nnno1 (calculated, isolated molecules, atoms numbered as in the SMILES, hydrogens last, ±0.1 kcal/mol):

{"conformer": "1", "shape": "C1-C2-N4-C5 -177°; C2-N4-C5-C6 179°; C5-C6-C7-N8 115°; C6-C7-N8-H25 -55°; C6-C7-C9-Si10 -177°", "energy_above_the_lowest_kcal_per_mol": 0.00}
{"conformer": "2", "shape": "C1-C2-N4-C5 -171°; C2-N4-C5-C6 170°; C5-C6-C7-N8 -11°; C6-C7-N8-H25 -62°; C6-C7-C9-Si10 -57°", "energy_above_the_lowest_kcal_per_mol": 0.14}
{"conformer": "3", "shape": "C1-C2-N4-C5 -177°; C2-N4-C5-C6 179°; C5-C6-C7-N8 122°; C6-C7-N8-H25 -57°; C6-C7-C9-Si10 -76°", "energy_above_the_lowest_kcal_per_mol": 0.85}
{"conformer": "4", "shape": "C1-C2-N4-C5 -179°; C2-N4-C5-C6 179°; C5-C6-C7-N8 -2°; C6-C7-N8-H25 -62°; C6-C7-C9-Si10 -176°", "energy_above_the_lowest_kcal_per_mol": 1.04}
{"conformer": "5", "shape": "C1-C2-N4-C5 -178°; C2-N4-C5-C6 -177°; C5-C6-C7-N8 117°; C6-C7-N8-H25 67°; C6-C7-C9-Si10 60°", "energy_above_the_lowest_kcal_per_mol": 1.82}